Calculated reaction enthalpies from bond strengths (isolated molecules, 298.15 K, bond dissociation enthalpies in kJ/mol, machine-learned potential, ±2 kJ/mol)

C=CCc1ccon1 + BrBr (bromine) -> Brc1ccon1 + C=CCBr: ΔH 5.6 kJ/mol
  broken: C-C in C=CCc1ccon1 395.7, Br-Br in BrBr (bromine) 192.5
  formed: C-Br in Brc1ccon1 347.7, C-Br in C=CCBr 234.9

CC(=O)Cc1ccno1 + S (hydrogen sulfide) -> CC(=O)S + Cc1ccno1: ΔH -14.0 kJ/mol
  broken: C-C in CC(=O)Cc1ccno1 292.5, S-H in S (hydrogen sulfide) 380.5
  formed: C-S in CC(=O)S 310.1, C-H in Cc1ccno1 376.9

CC(=O)Cc1ccon1 + O (water) -> CC(=O)CO + c1cnoc1: ΔH 59.1 kJ/mol
  broken: C-C in CC(=O)Cc1ccon1 431.1, O-H in O (water) 496.4
  formed: C-O in CC(=O)CO 378.1, C-H in c1cnoc1 490.3